# Computed conformers (gas phase, atoms numbered as in the SMILES, hydrogens last, from a machine-learned potential, ±0.004 eV)

## O/N=C(\CB(O)O)c1ccc(F)cc1

conformer: shape | ΔE (eV)
- 1: H15-O1-N2-C3 177°; N2-C3-C4-B5 79°; C3-C4-B5-O6 -61°; C4-B5-O6-H18 1°; C4-B5-O7-H19 180°; hydrogen bond O6-H···O1 1.99 Å | 0.000
- 2: H15-O1-N2-C3 -177°; N2-C3-C4-B5 -78°; C3-C4-B5-O6 -128°; C4-B5-O6-H18 -1°; C4-B5-O7-H19 2°; hydrogen bond O7-H···O1 1.99 Å | 0.153
- 3: H15-O1-N2-C3 -176°; N2-C3-C4-B5 -79°; C3-C4-B5-O6 -122°; C4-B5-O6-H18 1°; C4-B5-O7-H19 0°; hydrogen bond O7-H···O1 1.96 Å | 0.172
- 4: H15-O1-N2-C3 179°; N2-C3-C4-B5 99°; C3-C4-B5-O6 -27°; C4-B5-O6-H18 -179°; C4-B5-O7-H19 177° | 0.304

## O/N=C(/CB(O)O)c1ccccc1

- 1: H14-O1-N2-C3 -179°; N2-C3-C4-B5 -70°; C3-C4-B5-O6 -140°; C4-B5-O6-H17 -177°; C4-B5-O7-H18 -2°; hydrogen bond O7-H···N2 2.17 Å | 0.000
- 2: H14-O1-N2-C3 -2°; N2-C3-C4-B5 0°; C3-C4-B5-O6 0°; C4-B5-O6-H17 0°; C4-B5-O7-H18 -180°; hydrogen bond O6-H···N2 1.89 Å | 0.034
- 3: H14-O1-N2-C3 177°; N2-C3-C4-B5 -116°; C3-C4-B5-O6 -28°; C4-B5-O6-H17 0°; C4-B5-O7-H18 178° | 0.051

## O/N=C(\CBr)C1CCC1

- 1: H10-O1-N2-C3 180°; N2-C3-C4-Br5 -100°; N2-C3-C6-C7 -5° | 0.000
- 2: H10-O1-N2-C3 180°; N2-C3-C4-Br5 -86°; N2-C3-C6-C7 -119° | 0.012
- 3: H10-O1-N2-C3 -179°; N2-C3-C4-Br5 98°; N2-C3-C6-C7 101° | 0.030
- 4: H10-O1-N2-C3 179°; N2-C3-C4-Br5 89°; N2-C3-C6-C7 138° | 0.086

19
O/N=C(\CBr)C1CCC1 conformer 1, 0.000 eV
O 2.3966 0.8671 1.8724
N 1.7858 0.3646 0.7132
C 0.5581 0.0630 0.9092
C -0.1505 0.2453 2.2090
Br -0.2489 -1.4681 3.1416
C -0.2203 -0.4921 -0.2333
C 0.4038 -0.5796 -1.6382
C -0.9757 -0.1983 -2.2190
C -1.3487 0.3865 -0.8391
H 3.2910 1.0352 1.5693
H -1.1804 0.5493 2.0535
H 0.3652 0.9234 2.8746
H -0.6359 -1.4582 0.0633
H 0.8447 -1.5283 -1.9322
H 1.1332 0.2149 -1.7799
H -0.9988 0.4742 -3.0724
H -1.5704 -1.0820 -2.4434
H -2.3627 0.2406 -0.4731
H -1.0860 1.4426 -0.7756

19
O/N=C(\CBr)C1CCC1 conformer 2, 0.012 eV
O -0.3719 1.7272 2.8585
N -0.8817 0.7460 1.9991
C -0.1407 0.5883 0.9648
C 1.1154 1.3585 0.7379
Br 0.7106 3.0617 -0.1293
C -0.5883 -0.4329 -0.0243
C 0.3217 -1.6494 -0.3327
C -0.1794 -1.5850 -1.7916
C -0.5650 -0.1117 -1.5396
H -1.0190 1.7308 3.5669
H 1.7903 0.8425 0.0649
H 1.6085 1.6121 1.6676
H -1.5771 -0.7810 0.2712
H 1.3770 -1.3819 -0.2709
H 0.1505 -2.5564 0.2420
H 0.5333 -1.7961 -2.5844
H -1.0629 -2.2056 -1.9299
H -1.4795 0.2758 -1.9814
H 0.2583 0.5570 -1.7889

19
O/N=C(\CBr)C1CCC1 conformer 3, 0.030 eV
O 1.1498 -0.7904 -2.5957
N 1.1392 -0.5032 -1.2224
C -0.0296 -0.6229 -0.7157
C -1.2392 -1.0053 -1.5011
Br -1.5780 -2.9154 -1.2803
C -0.2194 -0.3414 0.7404
C -0.8288 1.0733 0.9796
C 0.5961 1.5900 1.2722
C 1.0396 0.1288 1.5007
H 2.0749 -0.6678 -2.8177
H -2.1259 -0.5071 -1.1238
H -1.1167 -0.8413 -2.5630
H -0.7742 -1.1722 1.1778
H -1.4562 1.0812 1.8688
H -1.3764 1.5278 0.1544
H 1.0604 2.0057 0.3806
H 0.7131 2.2885 2.0967
H 0.9722 -0.1500 2.5506
H 1.9993 -0.1783 1.0979

19
O/N=C(\CBr)C1CCC1 conformer 4, 0.086 eV
O 2.9521 0.0809 -1.4589
N 1.7104 0.7250 -1.3786
C 0.8936 0.0981 -0.6132
C 1.2458 -1.1948 0.0456
Br 2.1018 -0.8968 1.7771
C -0.4495 0.7334 -0.4448
C -1.6586 -0.2443 -0.4762
C -1.7497 -0.1651 1.0644
C -0.8457 1.0858 1.0208
H 3.4348 0.6515 -2.0604
H 0.3707 -1.7978 0.2539
H 1.9688 -1.7486 -0.5393
H -0.4977 1.5634 -1.1452
H -2.5137 0.2239 -0.9590
H -1.5006 -1.2224 -0.9284
H -1.2555 -1.0020 1.5555
H -2.7408 -0.0487 1.4958
H -1.4235 2.0078 1.0414
H -0.0426 1.1509 1.7495

## O/N=C(/CBr)[C@H]1CO1

- 1: H9-O1-N2-C3 178°; N2-C3-C4-Br5 -103°; N2-C3-C6-C7 122° | 0.000
- 2: H9-O1-N2-C3 178°; N2-C3-C4-Br5 106°; N2-C3-C6-C7 105° | 0.028
- 3: H9-O1-N2-C3 -6°; N2-C3-C4-Br5 -112°; N2-C3-C6-C7 -61°; hydrogen bond O1-H···O8 1.78 Å | 0.177

14
O/N=C(/CBr)[C@H]1CO1 conformer 1, 0.000 eV
O -0.1594 2.2250 1.0540
N 0.1063 1.8014 -0.2518
C 0.2584 0.5309 -0.3079
C 0.5513 -0.0175 -1.6586
Br -1.0304 -0.8556 -2.4499
C 0.2335 -0.3517 0.8853
C -0.7165 -1.4621 1.0236
O 0.6438 -1.7005 0.6614
H -0.2144 3.1776 0.9523
H 0.8303 0.7808 -2.3347
H 1.2980 -0.8012 -1.6204
H 0.6191 0.0999 1.7892
H -0.9855 -1.7843 2.0207
H -1.4347 -1.6426 0.2367

14
O/N=C(/CBr)[C@H]1CO1 conformer 2, 0.028 eV
O 0.1336 1.3161 -1.9871
N -0.8565 1.1719 -1.0077
C -0.5553 0.2321 -0.1943
C -1.5167 -0.0259 0.9066
Br -2.5025 -1.6715 0.5496
C 0.6767 -0.5905 -0.3097
C 1.7928 -0.3614 0.6124
O 0.9233 -1.4813 0.7742
H -0.2243 2.0148 -2.5389
H -1.0122 -0.1956 1.8514
H -2.2478 0.7698 0.9750
H 0.8939 -0.9846 -1.2933
H 2.7976 -0.5997 0.2913
H 1.6976 0.4059 1.3706

14
O/N=C(/CBr)[C@H]1CO1 conformer 3, 0.177 eV
O 2.1270 -1.1265 -0.1093
N 1.0531 -1.0255 -0.9621
C 0.1048 -0.2147 -0.6591
C -1.0140 -0.1724 -1.6414
Br -1.0755 1.5598 -2.5489
C -0.0446 0.6489 0.5435
C -0.1282 0.0664 1.8887
O 1.0561 0.7521 1.4615
H 2.0259 -0.4551 0.5896
H -0.8653 -0.9227 -2.4076
H -1.9875 -0.2789 -1.1724
H -0.5497 1.5901 0.3640
H -0.6896 0.5824 2.6542
H -0.0126 -1.0039 1.9992